# Isomers (calculated, gas phase, 298.15 K)

## C3H5N5O3 (±0.9 kJ/mol)

isomer,enthalpy above the lowest of these (kJ/mol)
CO/C(=N\O)n1nnnc1O,0.7
CO/C(=N/O)n1nnnc1O,0.0

## C13H17N5O5S (±1.4 kJ/mol)

isomer,enthalpy above the lowest of these (kJ/mol)
N[C@@H](C=O)[C@@H]1[C@@H]2N(CS(N)(=O)=O)CC[C@]12C(=O)Oc1ccnnc1,8.1
N[C@@H](C=O)[C@@H]1[C@H]2N(CS(N)(=O)=O)CC[C@@]12C(=O)Oc1ccnnc1,0.0

## C5H13NSSi (±1.5 kJ/mol)

isomer,enthalpy above the lowest of these (kJ/mol)
C[Si](C)(C)/C=N/CS,113.2
C[Si](C)(C)CC(N)=S,0.0

## C4H7NO2 (±1.4 kJ/mol)

isomer,enthalpy above the lowest of these (kJ/mol)
O=NCC[C@@H]1CO1,327.4
C=C[C@@H](CO)N=O,286.9
C[C@@H](CC#N)OO,253.0
O=CCNCC=O,86.9
COC(=N)CC=O,51.8
COCCN=C=O,40.4
CN(C=O)CC=O,17.2
O=C=NCCCO,0.0

## C7H13P (±0.8 kJ/mol)

isomer,enthalpy above the lowest of these (kJ/mol)
CP(C)/C=C/C1CC1,2.7
CP(C)/C=C\C1CC1,0.0

## C15H16N6O (±1.3 kJ/mol)

isomer,enthalpy above the lowest of these (kJ/mol)
CC(=O)N[C@@H]1Cc2ccncc2[C@H](/N=N/c2ccnnc2)C1,2.7
CC(=O)N[C@@H]1Cc2ccncc2[C@@H](/N=N/c2ccnnc2)C1,0.0

## C9H9ClF3N3O3 (±1.2 kJ/mol)

isomer,enthalpy above the lowest of these (kJ/mol)
FC(F)(F)O[C@@]1(Cl)CCCO[C@@H]1Oc1ncncn1,8.5
FC(F)(F)O[C@@]1(Cl)CCCO[C@H]1Oc1ncncn1,0.0

## C9H7FN4O3 (±3 kJ/mol)

isomer,enthalpy above the lowest of these (kJ/mol)
O=[N+]([O-])c1cc(F)cc([C@@H](O)c2ncc[nH]2)n1,50.1
O=C(CC(=O)c1onnc1F)Nc1ccc[nH]1,0.0